Computed reaction enthalpies from bond strengths (isolated molecules, 298.15 K, bond dissociation enthalpies in kJ/mol, machine-learned potential, ±2 kJ/mol)

CC#CC#CCCC(=O)O + ClCl -> O=C(O)CCC#CCl + CC#CCl: ΔH 6 kJ/mol
  broken: C-C in CC#CC#CCCC(=O)O 682, Cl-Cl in ClCl 242
  formed: C-Cl in O=C(O)CCC#CCl 459, C-Cl in CC#CCl 459